Calculated positions (bohr), molecules relaxed and distorted. Atoms in the order of the SMILES, hydrogens last

CSC(=C=O)CB(O)O

0.0316 hartree higher:
{"atoms": ["C", "S", "C", "C", "O", "C", "B", "O", "O", "H", "H", "H", "H", "H", "H", "H"],
 "positions": [[-1.289, -1.016, -4.093], [-1.491, -2.915, -1.15], [1.289, -1.896, 0.613], [3.226, -3.369, -0.02], [4.933, -4.597, -0.538], [0.986, 0.022, 2.611], [-0.649, 2.442, 2.115], [0.368, 4.663, 2.851], [-2.856, 2.402, 1.013], [0.548, -1.317, -5.105], [-1.226, 1.053, -3.563], [-2.771, -1.295, -5.385], [0.17, -1.014, 4.365], [3.093, 0.461, 3.074], [-0.656, 5.956, 2.686], [-3.504, 0.774, 0.342]]}

Relaxed:
{"atoms": ["C", "S", "C", "C", "O", "C", "B", "O", "O", "H", "H", "H", "H", "H", "H", "H"],
 "positions": [[-1.187, -0.931, -4.104], [-1.504, -2.935, -1.346], [1.1, -2.018, 0.517], [3.124, -3.388, 0.022], [4.9, -4.583, -0.466], [1.04, -0.084, 2.629], [-0.569, 2.388, 2.13], [0.399, 4.625, 2.95], [-2.896, 2.387, 1.029], [0.565, -1.357, -5.083], [-1.257, 1.053, -3.577], [-2.78, -1.374, -5.328], [0.258, -0.967, 4.333], [2.965, 0.472, 3.108], [-0.764, 5.991, 2.68], [-3.396, 0.715, 0.505]]}

NCCC(=S)OCc1cccs1

0.0752 hartree higher:
{"atoms": ["N", "C", "C", "C", "S", "O", "C", "C", "C", "C", "C", "S", "H", "H", "H", "H", "H", "H", "H", "H", "H", "H", "H"],
 "positions": [[1.471, 1.005, -6.918], [3.049, 0.751, -4.714], [2.939, 2.927, -2.828], [0.404, 3.016, -1.58], [-2.154, 4.735, -2.562], [0.253, 1.387, 0.328], [-2.054, 0.968, 1.658], [-1.855, -1.175, 3.583], [-2.809, -3.288, 3.649], [-2.151, -4.978, 5.602], [-0.639, -3.348, 7.303], [-0.092, -0.555, 6.121], [1.846, 2.548, -7.912], [-0.397, 1.23, -6.445], [4.989, 0.583, -5.498], [2.53, -0.963, -3.808], [3.271, 4.636, -3.949], [4.343, 2.621, -1.464], [-2.751, 2.873, 2.468], [-3.579, 0.473, 0.344], [-3.926, -4.193, 1.978], [-2.73, -6.673, 5.873], [0.114, -4.022, 9.045]]}

Relaxed:
{"atoms": ["N", "C", "C", "C", "S", "O", "C", "C", "C", "C", "C", "S", "H", "H", "H", "H", "H", "H", "H", "H", "H", "H", "H"],
 "positions": [[1.391, 0.9, -6.958], [3.012, 0.713, -4.749], [2.85, 2.914, -2.847], [0.308, 2.99, -1.608], [-2.028, 4.805, -2.488], [0.198, 1.268, 0.227], [-2.156, 0.983, 1.57], [-1.813, -1.013, 3.51], [-2.751, -3.422, 3.46], [-2.07, -4.852, 5.627], [-0.621, -3.493, 7.276], [-0.09, -0.489, 6.212], [1.834, 2.463, -7.968], [-0.435, 1.112, -6.432], [4.962, 0.579, -5.396], [2.582, -1.045, -3.766], [3.18, 4.697, -3.812], [4.284, 2.642, -1.389], [-2.658, 2.81, 2.376], [-3.626, 0.45, 0.233], [-3.89, -4.129, 1.923], [-2.625, -6.786, 5.948], [0.162, -4.099, 9.053]]}